Calculated positions (Å), displacements from the relaxed shape (Å), forces (eV/Å, ±0.009) and work on the way back, half of force times distance (eV), distorted molecules. Atoms in the order of the SMILES, hydrogens last

F[C@H]1CN1c1ccc(Cl)cc1:

Positions:
F1 2.814 2.378 0.297
C2 1.681 1.698 0.694
C3 0.371 2.573 0.558
N4 0.730 1.433 -0.445
C5 0.097 0.157 -0.360
C6 0.922 -0.996 -0.433
C7 0.223 -2.296 -0.450
C8 -1.189 -2.290 -0.399
Cl9 -1.956 -3.851 -0.444
C10 -1.939 -1.147 -0.400
C11 -1.265 0.058 -0.303
H12 1.809 0.992 1.511
H13 -0.398 2.222 1.382
H14 0.406 3.484 0.140
H15 1.910 -0.895 -0.434
H16 0.832 -3.184 -0.506
H17 -3.018 -1.209 -0.236
H18 -1.859 0.847 -0.205

Displacements:
F1 0.014 0.024 0.018
C2 0.024 -0.042 0.027
C3 -0.001 0.115 -0.041
N4 -0.012 0.021 -0.077
C5 0.008 -0.004 -0.023
C6 0.078 0.012 -0.004
C7 0.008 -0.050 0.007
C8 -0.018 0.019 -0.001
Cl9 0.002 0.001 -0.020
C10 -0.006 0.007 -0.085
C11 0.033 -0.026 -0.019
H12 -0.034 -0.023 0.062
H13 -0.022 0.005 0.038
H14 0.055 0.027 -0.051
H15 -0.012 0.050 0.056
H16 0.038 -0.029 0.020
H17 -0.008 0.011 0.036
H18 0.025 -0.143 0.021

Forces:
F1 -0.424 -1.017 0.497
C2 -2.357 2.859 -2.431
C3 0.257 -7.402 2.862
N4 1.304 0.834 2.590
C5 1.513 -0.160 -0.156
C6 -6.555 -1.977 0.179
C7 0.947 3.201 0.096
C8 1.577 -1.561 -0.636
Cl9 -0.166 0.048 0.068
C10 -0.242 -0.096 1.107
C11 0.674 -2.710 -0.588
H12 0.112 0.102 -0.333
H13 1.309 1.290 -1.933
H14 0.047 2.992 -1.126
H15 3.895 0.116 -0.155
H16 -0.333 -0.196 0.057
H17 0.410 0.102 -0.408
H18 -1.966 3.573 0.309

Work:
F1 0.011
C2 0.121
C3 0.484
N4 0.099
C5 -0.008
C6 0.268
C7 0.076
C8 0.029
Cl9 0.001
C10 0.047
C11 -0.052
H12 0.013
H13 0.048
H14 -0.070
H15 0.025
H16 0.003
H17 0.008
H18 0.277

Sum of the work: 1.379 eV. Energy above the relaxed shape: 1.398 eV

FC(F)CC(=S)[C@H]1CO1:

Positions:
F1 -1.475 -2.228 1.385
C2 -0.616 -1.176 1.375
F3 0.190 -1.351 2.312
C4 0.120 -1.168 0.051
C5 1.074 -0.011 -0.056
S6 2.677 -0.161 0.121
C7 0.485 1.322 -0.337
C8 -0.410 1.508 -1.490
O9 -0.933 1.455 -0.169
H10 -1.182 -0.269 1.572
H11 0.664 -2.105 -0.036
H12 -0.641 -1.110 -0.728
H13 1.069 2.168 -0.004
H14 -0.442 2.481 -1.962
H15 -0.652 0.660 -2.118

Displacements:
F1 0.000 0.000 0.000
C2 0.000 0.000 0.000
F3 -0.070 0.015 -0.081
C4 0.000 0.000 0.000
C5 0.000 0.000 0.000
S6 0.000 0.000 0.000
C7 0.000 0.000 0.000
C8 0.000 0.000 0.000
O9 0.000 0.000 0.000
H10 0.000 0.000 0.000
H11 0.000 0.000 0.000
H12 0.000 0.000 0.000
H13 0.000 0.000 0.000
H14 0.000 0.000 0.000
H15 0.000 0.000 0.000

Forces:
F1 -0.527 -0.369 -0.248
C2 -2.708 1.032 -3.242
F3 3.689 -0.807 4.278
C4 -0.175 0.113 -0.430
C5 -0.056 -0.055 -0.008
S6 0.018 0.003 0.015
C7 -0.034 -0.010 0.007
C8 -0.007 0.015 0.021
O9 0.035 0.012 -0.039
H10 -0.287 0.081 -0.316
H11 0.005 -0.020 0.015
H12 0.039 -0.001 -0.055
H13 0.006 0.016 -0.001
H14 0.002 -0.008 0.000
H15 0.001 -0.004 0.003

Work:
F1 0.000
C2 0.000
F3 0.308
C4 0.000
C5 0.000
S6 0.000
C7 0.000
C8 0.000
O9 0.000
H10 0.000
H11 0.000
H12 0.000
H13 0.000
H14 0.000
H15 0.000

Sum of the work: 0.308 eV. Energy above the relaxed shape: 0.277 eV

N/C=C/C(=O)OCc1ccc(C(F)(F)F)cc1:

Positions:
N1 5.231 1.496 -0.222
C2 3.977 1.205 -0.775
C3 3.320 0.036 -0.416
C4 2.049 -0.199 -1.087
O5 1.529 0.517 -1.914
O6 1.493 -1.361 -0.665
C7 0.213 -1.675 -1.241
C8 -0.902 -1.031 -0.468
C9 -1.423 -1.666 0.658
C10 -2.438 -1.075 1.401
C11 -2.934 0.164 1.012
C12 -4.055 0.804 1.772
F13 -4.194 0.293 2.999
F14 -3.875 2.124 1.908
F15 -5.232 0.641 1.147
C16 -2.424 0.808 -0.111
C17 -1.410 0.211 -0.847
H18 5.580 1.006 0.582
H19 5.525 2.449 -0.307
H20 3.595 1.831 -1.448
H21 3.666 -0.691 0.303
H22 0.145 -2.758 -1.180
H23 0.201 -1.359 -2.281
H24 -1.031 -2.628 0.958
H25 -2.838 -1.569 2.272
H26 -2.813 1.774 -0.401
H27 -0.991 0.712 -1.708

Displacements:
N1 0.000 0.000 0.000
C2 -0.034 0.054 -0.059
C3 0.000 0.000 0.000
C4 0.000 0.000 0.000
O5 0.000 0.000 0.000
O6 0.000 0.000 0.000
C7 0.000 0.000 0.000
C8 0.000 0.000 0.000
C9 0.000 0.000 0.000
C10 0.000 0.000 0.000
C11 0.000 0.000 0.000
C12 0.000 0.000 0.000
F13 0.000 0.000 0.000
F14 0.000 0.000 0.000
F15 0.000 0.000 0.000
C16 0.000 0.000 0.000
C17 0.000 0.000 0.000
H18 0.000 0.000 0.000
H19 0.000 0.000 0.000
H20 0.000 0.000 0.000
H21 0.000 0.000 0.000
H22 0.000 0.000 0.000
H23 0.000 0.000 0.000
H24 0.000 0.000 0.000
H25 0.000 0.000 0.000
H26 0.000 0.000 0.000
H27 0.000 0.000 0.000

Forces:
N1 -1.133 0.527 -1.136
C2 2.326 -4.763 4.710
C3 0.232 1.866 -1.100
C4 -0.017 -0.170 0.087
O5 -0.023 0.022 -0.031
O6 -0.049 -0.019 -0.018
C7 -0.001 -0.029 0.015
C8 -0.016 -0.025 0.037
C9 0.001 0.034 -0.022
C10 0.003 0.003 -0.022
C11 0.019 -0.014 0.016
C12 -0.029 0.020 -0.001
F13 0.005 -0.006 0.004
F14 0.007 -0.006 -0.002
F15 0.001 -0.005 0.000
C16 -0.015 0.031 -0.021
C17 0.012 0.024 -0.014
H18 -0.294 -0.086 -0.053
H19 0.184 0.027 0.096
H20 -1.370 2.421 -2.538
H21 0.156 0.189 -0.025
H22 -0.004 0.014 -0.004
H23 0.002 0.001 -0.011
H24 0.003 -0.015 0.003
H25 -0.004 -0.007 0.017
H26 0.011 -0.030 0.006
H27 -0.008 -0.006 0.008

Work:
N1 0.000
C2 0.307
C3 0.000
C4 0.000
O5 0.000
O6 0.000
C7 0.000
C8 0.000
C9 0.000
C10 0.000
C11 0.000
C12 0.000
F13 0.000
F14 0.000
F15 0.000
C16 0.000
C17 0.000
H18 0.000
H19 0.000
H20 0.000
H21 0.000
H22 0.000
H23 0.000
H24 0.000
H25 0.000
H26 0.000
H27 0.000

Sum of the work: 0.307 eV. Energy above the relaxed shape: 0.292 eV

C=C[C@H]([SiH3])O/C=C/c1ccc(Cl)cc1:

Positions:
C1 -1.273 -2.351 -2.135
C2 -0.048 -2.239 -1.675
C3 0.986 -1.172 -2.018
Si4 2.019 -1.764 -3.513
O5 1.828 -0.853 -1.002
C6 1.335 -0.109 0.045
C7 0.083 0.315 0.201
C8 -0.377 1.097 1.374
C9 -1.713 1.149 1.676
C10 -2.185 1.844 2.758
C11 -1.325 2.554 3.563
Cl12 -1.884 3.453 4.903
C13 0.048 2.521 3.300
C14 0.521 1.826 2.181
H15 -1.901 -3.234 -1.859
H16 -1.688 -1.553 -2.743
H17 0.338 -3.031 -1.028
H18 0.390 -0.275 -2.397
H19 2.673 -2.984 -3.177
H20 3.012 -0.747 -3.820
H21 1.149 -1.959 -4.715
H22 2.107 0.046 0.727
H23 -0.686 -0.007 -0.527
H24 -2.451 0.616 0.998
H25 -3.273 1.901 2.974
H26 0.720 3.063 3.950
H27 1.607 1.800 1.962

Displacements:
C1 0.005 0.001 -0.002
C2 -0.019 0.015 0.001
C3 0.059 -0.001 0.047
Si4 -0.004 -0.026 -0.010
O5 -0.003 -0.011 0.000
C6 -0.001 0.017 0.008
C7 0.005 0.016 -0.008
C8 -0.014 0.006 0.012
C9 0.017 -0.005 0.026
C10 0.026 -0.031 0.022
C11 -0.012 0.006 0.013
Cl12 0.015 0.000 -0.004
C13 -0.002 0.006 0.015
C14 0.006 0.029 -0.012
H15 0.002 -0.039 0.020
H16 0.015 0.040 0.034
H17 -0.044 -0.007 0.004
H18 0.010 -0.003 -0.026
H19 -0.013 0.019 -0.041
H20 -0.018 -0.044 -0.020
H21 -0.001 -0.008 -0.042
H22 -0.012 -0.025 -0.028
H23 0.004 -0.028 -0.029
H24 -0.023 -0.007 -0.018
H25 -0.004 -0.014 0.024
H26 -0.014 0.005 0.031
H27 0.033 -0.005 -0.018

Forces:
C1 -1.429 -0.451 -0.068
C2 1.741 -0.341 0.791
C3 -2.728 -0.038 -2.413
Si4 -0.794 0.639 -0.239
O5 1.034 0.716 1.721
C6 -0.526 -0.727 -1.270
C7 -0.988 -0.074 -0.150
C8 1.528 0.030 -0.630
C9 -1.713 -1.147 -1.434
C10 -1.884 0.635 0.692
C11 1.019 -0.328 -0.213
Cl12 -0.284 0.232 0.369
C13 0.149 -0.069 -0.467
C14 0.292 -0.194 0.372
H15 0.579 1.043 -0.420
H16 -0.196 -0.262 -0.076
H17 0.014 0.166 -0.109
H18 0.727 -0.648 0.443
H19 0.446 -0.911 0.226
H20 0.292 0.291 -0.074
H21 0.105 0.047 0.413
H22 1.030 0.367 1.050
H23 0.518 0.371 0.595
H24 1.027 0.672 1.001
H25 0.902 -0.158 -0.225
H26 0.037 -0.011 -0.077
H27 -0.896 0.151 0.196

Work:
C1 0.004
C2 0.019
C3 0.137
Si4 0.006
O5 0.005
C6 0.011
C7 0.002
C8 0.014
C9 0.030
C10 0.027
C11 0.008
Cl12 0.003
C13 0.004
C14 0.004
H15 0.024
H16 0.008
H17 0.001
H18 0.001
H19 0.016
H20 0.008
H21 0.009
H22 0.025
H23 0.013
H24 0.023
H25 0.003
H26 0.001
H27 0.017

Sum of the work: 0.426 eV. Energy above the relaxed shape: 0.419 eV

C=CO[C@H](C#CC)/C=C\CN:

Positions:
C1 -0.630 -2.947 0.301
C2 -1.316 -2.177 1.145
O3 -1.227 -0.835 1.320
C4 -0.329 -0.136 0.454
C5 1.072 -0.388 0.813
C6 2.227 -0.559 1.115
C7 3.644 -0.732 1.548
C8 -0.667 1.318 0.602
C9 -0.894 2.178 -0.390
C10 -0.870 1.901 -1.860
N11 -2.124 2.360 -2.455
H12 0.149 -2.577 -0.346
H13 -0.850 -4.002 0.285
H14 -2.067 -2.583 1.808
H15 -0.506 -0.476 -0.568
H16 4.277 -0.575 0.639
H17 3.774 -1.818 1.784
H18 3.911 -0.138 2.309
H19 -0.707 1.659 1.629
H20 -1.136 3.203 -0.133
H21 -0.648 0.848 -2.056
H22 -0.062 2.482 -2.310
H23 -2.103 2.243 -3.459
H24 -2.895 1.805 -2.108

Displacements:
C1 0.000 0.000 0.000
C2 0.000 0.000 0.000
O3 0.000 0.000 0.000
C4 0.000 0.000 0.000
C5 0.000 0.000 0.000
C6 0.000 0.000 0.000
C7 0.023 0.051 0.066
C8 0.000 0.000 0.000
C9 0.000 0.000 0.000
C10 0.000 0.000 0.000
N11 0.000 0.000 0.000
H12 0.000 0.000 0.000
H13 0.000 0.000 0.000
H14 0.000 0.000 0.000
H15 0.000 0.000 0.000
H16 0.000 0.000 0.000
H17 0.000 0.000 0.000
H18 0.000 0.000 0.000
H19 0.000 0.000 0.000
H20 0.000 0.000 0.000
H21 0.000 0.000 0.000
H22 0.000 0.000 0.000
H23 0.000 0.000 0.000
H24 0.000 0.000 0.000

Forces:
C1 -0.012 -0.008 0.011
C2 -0.014 0.022 0.006
O3 0.009 -0.001 0.002
C4 -0.004 -0.047 -0.029
C5 0.012 -0.006 -0.015
C6 0.757 0.222 0.581
C7 -1.401 -3.383 -4.281
C8 0.008 -0.007 0.048
C9 -0.006 0.045 -0.032
C10 0.014 -0.015 0.003
N11 0.009 0.019 -0.015
H12 0.013 0.000 -0.010
H13 0.005 -0.003 -0.005
H14 0.008 -0.004 -0.003
H15 -0.006 0.001 -0.009
H16 -0.304 0.134 0.901
H17 0.023 0.952 0.151
H18 0.914 2.115 2.693
H19 -0.003 -0.009 -0.014
H20 0.003 -0.017 -0.002
H21 0.002 0.007 -0.002
H22 -0.005 -0.006 0.006
H23 -0.001 0.001 0.004
H24 -0.017 -0.012 0.009

Work:
C1 0.000
C2 0.000
O3 0.000
C4 0.000
C5 0.000
C6 0.000
C7 0.244
C8 0.000
C9 0.000
C10 0.000
N11 0.000
H12 0.000
H13 0.000
H14 0.000
H15 0.000
H16 0.000
H17 0.000
H18 0.000
H19 0.000
H20 0.000
H21 0.000
H22 0.000
H23 0.000
H24 0.000

Sum of the work: 0.244 eV. Energy above the relaxed shape: 0.229 eV